# Enthalpies of isomers of C13H16O4 (calculated, isolated molecules, 298.15 K, machine-learned potential, ±0.03 eV)

isomer	ΔH relative to the lowest isomer listed (eV)
C=C[C@H](OC(=O)COC)c1ccc(OC)cc1	0.591
C=C[C@H](OC)OC(=O)Cc1ccc(OC)cc1	0.269
C=C[C@H](CO)OC(=O)Cc1ccc(OC)cc1	0.000